**Conformers, calculated (gas phase, atoms numbered as in the SMILES, hydrogens last, ±0.004 eV)**

C=C(CO/C=C\C(C)(C)C)OC(F)(F)F

{"conformer": "1", "shape": "C1-C2-C3-O4 -113°; C2-C3-O4-C5 -169°; C3-O4-C5-C6 -166°; C5-C6-C7-C8 61°; C1-C2-O11-C12 9°", "energy_above_the_lowest_ev": 0.000}
{"conformer": "2", "shape": "C1-C2-C3-O4 117°; C2-C3-O4-C5 174°; C3-O4-C5-C6 -156°; C5-C6-C7-C8 178°; C1-C2-O11-C12 -4°", "energy_above_the_lowest_ev": 0.002}
{"conformer": "3", "shape": "C1-C2-C3-O4 2°; C2-C3-O4-C5 -176°; C3-O4-C5-C6 -167°; C5-C6-C7-C8 -129°; C1-C2-O11-C12 1°", "energy_above_the_lowest_ev": 0.005}

NCC#CCCC(=O)O

{"conformer": "1", "shape": "H10-N1-C2-C3 57°; C4-C5-C6-C7 -179°; C5-C6-C7-O8 0°; C6-C7-O9-H18 -180°", "energy_above_the_lowest_ev": 0.000}
{"conformer": "2", "shape": "H10-N1-C2-C3 58°; C4-C5-C6-C7 -180°; C5-C6-C7-O8 5°; C6-C7-O9-H18 -179°", "energy_above_the_lowest_ev": 0.003}
{"conformer": "3", "shape": "H10-N1-C2-C3 57°; C4-C5-C6-C7 69°; C5-C6-C7-O8 22°; C6-C7-O9-H18 -178°", "energy_above_the_lowest_ev": 0.012}
{"conformer": "4", "shape": "H10-N1-C2-C3 58°; C4-C5-C6-C7 -58°; C5-C6-C7-O8 122°; C6-C7-O9-H18 179°", "energy_above_the_lowest_ev": 0.030}
{"conformer": "5", "shape": "H10-N1-C2-C3 -58°; C4-C5-C6-C7 59°; C5-C6-C7-O8 -128°; C6-C7-O9-H18 -180°", "energy_above_the_lowest_ev": 0.039}